Calculated conformers (isolated molecules, atoms numbered as in the SMILES, hydrogens last, from a machine-learned potential, ±0.1 kcal/mol)

CC[P@](C)[C@@H]1C[C@H](OC)CCN1:

conformer,shape,relative energy (kcal/mol)
1,C1-C2-P3-C4 167°; C2-P3-C5-C6 171°; C6-C7-O8-C9 71°; P3 on C5 equatorial; O8 on C7 equatorial,0.00
2,C1-C2-P3-C4 167°; C2-P3-C5-C6 171°; C6-C7-O8-C9 169°; P3 on C5 equatorial; O8 on C7 equatorial,0.18
3,C1-C2-P3-C4 -82°; C2-P3-C5-C6 173°; C6-C7-O8-C9 70°; P3 on C5 equatorial; O8 on C7 equatorial,0.33
4,C1-C2-P3-C4 -81°; C2-P3-C5-C6 42°; C6-C7-O8-C9 73°; P3 on C5 equatorial; O8 on C7 equatorial,0.49
5,C1-C2-P3-C4 -82°; C2-P3-C5-C6 172°; C6-C7-O8-C9 169°; P3 on C5 equatorial; O8 on C7 equatorial,0.50

CC[P@](C)[C@@H]1C[C@@H](OC)CCN1:

conformer,shape,relative energy (kcal/mol)
1,C1-C2-P3-C4 167°; C2-P3-C5-C6 171°; C6-C7-O8-C9 -165°; P3 on C5 equatorial; O8 on C7 axial,0.00
2,C1-C2-P3-C4 176°; C2-P3-C5-C6 34°; C6-C7-O8-C9 -71°; P3 on C5 equatorial; O8 on C7 axial,0.13
3,C1-C2-P3-C4 -81°; C2-P3-C5-C6 40°; C6-C7-O8-C9 -70°; P3 on C5 equatorial; O8 on C7 axial,0.20
4,C1-C2-P3-C4 -82°; C2-P3-C5-C6 174°; C6-C7-O8-C9 -167°; P3 on C5 equatorial; O8 on C7 axial,0.33
5,C1-C2-P3-C4 -161°; C2-P3-C5-C6 -60°; C6-C7-O8-C9 -73°; P3 on C5 equatorial; O8 on C7 axial,0.90

CC[P@](C)C1CC1:

conformer,shape,relative energy (kcal/mol)
1,C1-C2-P3-C4 175°; C2-P3-C5-C6 -168°,0.00
2,C1-C2-P3-C4 -76°; C2-P3-C5-C6 -163°,0.20
3,C1-C2-P3-C4 53°; C2-P3-C5-C6 -157°,0.82
4,C1-C2-P3-C4 172°; C2-P3-C5-C6 59°,1.96
5,C1-C2-P3-C4 -73°; C2-P3-C5-C6 137°,2.27